# Geometry (computed, isolated molecules, Å, at the energy minimum)

21
C8H8N4O
C 0.57 -0.82 -0.14
C 2.19 -2.54 0.91
H 2.91 -3.17 1.42
C -1.10 3.14 0.31
H -0.62 4.10 0.45
C -0.50 -2.38 -1.42
H -1.80 -0.91 -2.24
H 0.81 2.11 -0.21
H -0.88 -3.24 -1.93
N 1.36 -3.10 0.08
H -0.13 2.21 2.12
H -1.62 1.35 1.52
C 0.50 -2.22 -0.50
C -0.81 2.04 1.31
N 1.48 -0.34 0.74
N -1.04 -1.12 -1.62
H -2.09 3.17 -0.11
N 2.29 -1.20 1.26
O -0.85 1.09 -0.99
C -0.25 1.99 -0.07
C -0.43 -0.17 -0.88

Structure: c1nnc2c(OC3CC3)[nH]cc2n1

25
C13H11N
C -0.58 -1.89 -1.22
H 0.19 -0.87 1.78
C -1.41 -0.95 -0.37
C 2.45 -2.66 0.39
C 0.57 1.22 2.00
H -1.65 1.65 -1.13
H -0.81 -2.94 -1.11
H 3.08 -3.09 1.13
N 1.40 4.57 2.61
H 1.03 -0.52 -1.53
C 1.75 -2.17 -0.46
H -0.64 3.64 -0.06
C -1.63 -1.03 -1.86
C 0.92 3.64 2.10
C -1.02 1.53 -0.26
C 0.00 0.11 1.39
H -2.15 -1.44 0.25
C -0.46 2.65 0.34
H -1.28 -0.20 -2.45
H 1.16 -2.00 -2.46
H 1.19 1.11 2.87
C 0.34 2.50 1.48
C -0.80 0.25 0.25
C 0.88 -1.60 -1.48
H -2.54 -1.50 -2.21

Structure: C#CC[C@@H]1C[C@@H]1c1ccc(C#N)cc1

44
C16H23N3O2
N -4.87 0.82 0.54
C -4.01 0.64 -0.46
C -0.21 -0.72 -0.16
C 1.56 3.32 1.08
H -1.62 -2.05 -0.99
N -2.76 0.19 -0.39
H 1.82 -0.18 -1.65
H -0.70 2.33 2.05
H 3.74 -1.87 -0.03
H 0.92 1.95 -0.51
C 0.20 4.03 1.01
H 1.41 -1.38 1.07
C -0.54 -2.05 -0.82
C 0.18 -2.30 -2.15
O -1.07 -0.57 1.00
C 1.19 -0.55 0.40
C 0.88 2.03 0.58
H 0.05 4.52 0.05
C 3.04 -1.79 -0.87
H -0.51 -2.78 -2.85
C -4.40 0.48 1.75
C -0.48 2.64 1.03
H 1.89 3.17 2.11
C 2.27 -0.48 -0.70
H -0.44 0.09 -0.85
C -3.13 -0.00 1.96
H 1.05 -4.24 -1.95
H -1.34 2.48 0.39
C -2.32 -0.13 0.82
H 2.76 -3.77 -0.63
H -0.32 -2.85 -0.11
O 1.68 0.70 2.37
H -2.75 -0.26 2.93
N 2.19 -2.96 -0.83
C 1.28 0.73 1.23
C 1.40 -3.21 -2.03
H 0.45 -1.35 -2.61
H -4.37 0.90 -1.45
H 1.99 -3.14 -2.95
H 2.38 3.71 0.48
H 3.00 0.30 -0.47
H -0.05 4.73 1.81
H -5.08 0.62 2.58
H 3.64 -1.73 -1.79

Structure: O=C(C1CCC1)[C@@H]1CCNCCC[C@H]1Oc1ccncn1

16
C4H6N4O2
H -0.72 0.03 -2.92
C 1.57 1.30 1.68
C -0.91 -0.34 -1.91
N 0.55 0.34 1.53
H -1.06 -2.07 -1.10
O -0.76 -1.74 -1.95
H 0.00 1.41 -1.02
H -1.92 -0.06 -1.63
N -0.83 -1.12 2.20
O 2.03 1.90 0.75
C 0.09 0.33 -0.97
N 0.07 -0.32 2.62
H 1.87 1.40 2.73
N -0.97 -1.02 0.84
C -0.12 -0.12 0.43
H 1.11 0.08 -1.27

Structure: O=Cn1nnnc1CCO

30
C11H15NO3
H 0.02 1.42 -2.63
C -0.80 0.76 -2.36
H 3.54 0.30 2.31
H 1.08 -1.87 -1.69
O 3.17 0.95 1.69
H 1.47 1.91 2.36
C -2.89 -0.92 -1.67
H -1.38 -2.24 -0.92
H -0.49 0.15 2.80
H 1.59 -0.21 -1.95
O 2.43 -0.76 3.49
C 1.03 0.71 0.65
C -2.11 1.14 -2.63
C -0.51 -0.45 -1.74
C -3.16 0.30 -2.29
N 0.22 -0.27 3.37
C 1.22 -0.70 0.11
C 0.90 -0.83 -1.39
H -3.70 -1.59 -1.41
H -0.01 -1.02 4.00
C -1.58 -1.29 -1.40
C 1.80 0.94 1.95
H 2.26 -0.98 0.27
H -4.18 0.59 -2.50
H 1.44 1.44 -0.07
O -0.33 1.03 0.93
H -2.31 2.08 -3.12
H 0.59 -1.38 0.69
C 1.51 -0.13 3.01
H -0.84 0.91 0.13

Structure: NC(=O)[C@@H](O)[C@H](O)CCc1ccccc1

20
C5H11O2PS
H 0.96 1.23 -1.71
C 0.64 -0.12 0.81
H 1.68 1.46 0.97
H -2.72 -0.24 -0.17
C -0.02 0.75 -1.79
H 1.64 -2.50 -0.80
S -3.02 0.66 0.78
C -1.69 0.17 1.92
H 2.30 -0.95 -1.35
H 1.28 -1.94 -2.42
H -0.79 1.44 -1.45
O -0.08 1.92 1.73
C 1.44 -1.62 -1.40
H -0.21 0.50 -2.83
H -1.65 -0.91 1.99
H -1.96 0.59 2.89
P -0.07 -0.79 -0.79
H 0.79 -1.01 1.44
C -0.37 0.77 1.51
O 1.85 0.56 0.65

Structure: CP(C)[C@@H](O)C(=O)CS